Geometry of CC(=O)N[C@@H]1C[C@@H](C(N)=O)[C@@H](CO)N1, C8H15N3O3 (computed, isolated molecules, Å, at the energy minimum)

29
C8H15N3O3
C -2.5384 2.7726 1.9906
C -1.1471 2.2642 1.7008
O -0.1712 2.9950 1.7230
N -1.0530 0.9384 1.4096
C 0.2374 0.2629 1.3342
C 1.0033 0.6526 0.0747
C 0.3172 -0.1929 -0.9979
C 1.2141 -0.4550 -2.1856
N 0.6867 -0.1621 -3.3971
O 2.3415 -0.9197 -2.0811
C -0.1367 -1.4808 -0.2299
C 0.6413 -2.7618 -0.5120
O 1.9666 -2.7121 -0.0328
N -0.0346 -1.1586 1.2056
H -3.3146 2.0627 1.7134
H -2.6870 3.7059 1.4547
H -2.6136 2.9838 3.0559
H -1.8301 0.3373 1.6258
H 0.8089 0.4650 2.2399
H 2.0398 0.3317 0.1821
H 0.9763 1.7208 -0.1216
H -0.5798 0.3264 -1.3374
H -0.1896 0.3139 -3.4833
H 1.2705 -0.2696 -4.2071
H -1.1799 -1.6765 -0.4893
H 0.1494 -3.5792 0.0153
H 0.6100 -2.9872 -1.5817
H 2.4417 -2.1182 -0.6327
H 0.7708 -1.6594 1.5638

Rotational constants (GHz): 1.195, 0.408, 0.354